Calculated heats of reaction (isolated molecules, 298.15 K, ±0.02 to 0.05 eV)

reaction: reaction enthalpy (eV); Gibbs energy of reaction (eV); log10 K
- CC(C)c1cn[nH]c1 + ClCl (chlorine) ⇌ CC(CCl)c1cn[nH]c1 + Cl (hydrogen chloride): -1.259; -1.238; 20.9
- CC(C)c1cn[nH]c1 + C (methane) ⇌ CC (ethane) + CCc1cn[nH]c1: 0.176; 0.125; -2.1
- CC(C)c1cn[nH]c1 + O[N+](=O)[O-] (nitric acid) ⇌ CC(C)c1c[nH]nc1[N+](=O)[O-] + O (water): -1.192; -1.104; 18.7
- CC(C)c1cn[nH]c1 + ClCl (chlorine) ⇌ CC(C)c1cn[nH]c1Cl + Cl (hydrogen chloride): -1.179; -1.157; 19.6
- CC(C)c1cn[nH]c1 + O[N+](=O)[O-] (nitric acid) ⇌ CC(C)c1cn[nH]c1[N+](=O)[O-] + O (water): -1.221; -1.139; 19.3
- CC(C)c1cn[nH]c1 + ClCl (chlorine) ⇌ CC(C)(Cl)c1cn[nH]c1 + Cl (hydrogen chloride): -1.387; -1.340; 22.7
- CC(C)c1cn[nH]c1 + ClCl (chlorine) ⇌ CC(C)c1c[nH]nc1Cl + Cl (hydrogen chloride): -1.227; -1.199; 20.3
- CC(C)c1cncnn1 + ClCl (chlorine) ⇌ CC(C)(Cl)c1cncnn1 + Cl (hydrogen chloride): -1.317; -1.271; 21.5
- CC(C)c1cncnn1 + ClCl (chlorine) ⇌ CC(C)c1cnc(Cl)nn1 + Cl (hydrogen chloride): -1.231; -1.210; 20.5
- CC(C)c1cncnn1 + ClCl (chlorine) ⇌ CC(C)c1nncnc1Cl + Cl (hydrogen chloride): -1.313; -1.283; 21.7
- CC(C)c1cncnn1 + ClCl (chlorine) ⇌ CC(CCl)c1cncnn1 + Cl (hydrogen chloride): -1.245; -1.221; 20.6
- CC(C)c1cncnn1 + O[N+](=O)[O-] (nitric acid) ⇌ CC(C)c1cnc([N+](=O)[O-])nn1 + O (water): -0.945; -0.893; 15.1
- CC(C)c1cncnn1 + C (methane) ⇌ CCC (propane) + Cc1cncnn1: 0.177; 0.074; -1.2
- CC(C)c1cncnn1 + O[N+](=O)[O-] (nitric acid) ⇌ CC(C)c1nncnc1[N+](=O)[O-] + O (water): -1.022; -0.970; 16.4
- CC(C)c1cnn(C)n1 + ClCl (chlorine) ⇌ CC(CCl)c1cnn(C)n1 + Cl (hydrogen chloride): -1.248; -1.227; 20.7
- CC(C)c1cnn(C)n1 + O[N+](=O)[O-] (nitric acid) ⇌ CC(C)c1nn(C)nc1[N+](=O)[O-] + O (water): -1.110; -1.034; 17.5
- CC(C)c1cnn(C)n1 + ClCl (chlorine) ⇌ CC(C)c1cnn(CCl)n1 + Cl (hydrogen chloride): -1.147; -1.100; 18.6
- CC(C)c1cnn(C)n1 + ClCl (chlorine) ⇌ CC(C)c1nn(C)nc1Cl + Cl (hydrogen chloride): -1.174; -1.150; 19.4
- CC(C)c1cnn(C)n1 + C (methane) ⇌ CCC (propane) + Cc1cnn(C)n1: 0.169; 0.068; -1.2
- CC(C)c1cnn(C)n1 + C (methane) ⇌ CC (ethane) + CCc1cnn(C)n1: 0.177; 0.126; -2.1
- CC(C)c1cnnc(OCOB(O)Cc2nnon2)n1 + C (methane) ⇌ CC (ethane) + CCc1cnnc(OCOB(O)Cc2nnon2)n1: 0.214; 0.155; -2.6
- CC(C)c1cnnc(OCOB(O)Cc2nnon2)n1 + ClCl (chlorine) ⇌ CC(C)c1nc(OCOB(O)Cc2nnon2)nnc1Cl + Cl (hydrogen chloride): -1.173; -1.132; 19.1
- CC(C)c1cnnc(OCOB(O)Cc2nnon2)n1 + C (methane) ⇌ CCC (propane) + Cc1cnnc(OCOB(O)Cc2nnon2)n1: 0.220; 0.105; -1.8
- CC(C)c1cnnc(OCOB(O)Cc2nnon2)n1 + ClCl (chlorine) ⇌ CC(C)(Cl)c1cnnc(OCOB(O)Cc2nnon2)n1 + Cl (hydrogen chloride): -1.249; -1.184; 20.0
- CC(C)c1cnnc(OCOB(O)Cc2nnon2)n1 + ClCl (chlorine) ⇌ CC(C)c1cnnc(OC(Cl)OB(O)Cc2nnon2)n1 + Cl (hydrogen chloride): -1.226; -1.197; 20.2
- CC(C)c1cnnc(OCOB(O)Cc2nnon2)n1 + O[N+](=O)[O-] (nitric acid) ⇌ CC(C)c1nc(OCOB(O)Cc2nnon2)nnc1[N+](=O)[O-] + O (water): -0.942; -0.854; 14.4
- CC(C)c1cnncn1 + ClCl (chlorine) ⇌ CC(CCl)c1cnncn1 + Cl (hydrogen chloride): -1.229; -1.206; 20.4
- CC(C)c1cnncn1 + ClCl (chlorine) ⇌ CC(C)c1cnnc(Cl)n1 + Cl (hydrogen chloride): -1.251; -1.227; 20.7
- CC(C)c1cnncn1 + O[N+](=O)[O-] (nitric acid) ⇌ CC(C)c1cnnc([N+](=O)[O-])n1 + O (water): -0.961; -0.904; 15.3
- CC(C)c1cnncn1 + ClCl (chlorine) ⇌ CC(C)c1ncnnc1Cl + Cl (hydrogen chloride): -1.240; -1.211; 20.5
- CC(C)c1cnncn1 + O[N+](=O)[O-] (nitric acid) ⇌ CC(C)c1ncnnc1[N+](=O)[O-] + O (water): -0.987; -0.933; 15.8
- CC(C)c1cnncn1 + C (methane) ⇌ CCC (propane) + Cc1cnncn1: 0.188; 0.086; -1.4
- CC(C)c1cnncn1 + C (methane) ⇌ CC (ethane) + CCc1cnncn1: 0.186; 0.135; -2.3
- CC(C)c1cnncn1 + ClCl (chlorine) ⇌ CC(C)(Cl)c1cnncn1 + Cl (hydrogen chloride): -1.290; -1.245; 21.0
- CC(C)c1cnnnc1 + ClCl (chlorine) ⇌ CC(C)(Cl)c1cnnnc1 + Cl (hydrogen chloride): -1.285; -1.235; 20.9
- CC(C)c1cnnnc1 + C (methane) ⇌ CC (ethane) + CCc1cnnnc1: 0.168; 0.116; -2.0
- CC(C)c1cnnnc1 + ClCl (chlorine) ⇌ CC(CCl)c1cnnnc1 + Cl (hydrogen chloride): -1.189; -1.165; 19.7
- CC(C)c1cnnnc1 + O[N+](=O)[O-] (nitric acid) ⇌ CC(C)c1cnnnc1[N+](=O)[O-] + O (water): -1.007; -0.950; 16.1
- CC(C)c1cnnnc1 + ClCl (chlorine) ⇌ CC(C)c1cnnnc1Cl + Cl (hydrogen chloride): -1.284; -1.245; 21.0
- CC(C)c1cnno1 + ClCl (chlorine) ⇌ CC(C)(Cl)c1cnno1 + Cl (hydrogen chloride): -1.289; -1.246; 21.1
- CC(C)c1cnno1 + O[N+](=O)[O-] (nitric acid) ⇌ CC(C)c1onnc1[N+](=O)[O-] + O (water): -0.979; -0.912; 15.4
- CC(C)c1cnno1 + ClCl (chlorine) ⇌ CC(C)c1onnc1Cl + Cl (hydrogen chloride): -1.080; -1.054; 17.8
- CC(C)c1cnno1 + ClCl (chlorine) ⇌ CC(CCl)c1cnno1 + Cl (hydrogen chloride): -1.189; -1.167; 19.7
- CC(C)c1cnno1 + C (methane) ⇌ CCC (propane) + Cc1cnno1: 0.164; 0.087; -1.5
- CC(C)c1cnno1 + C (methane) ⇌ CC (ethane) + CCc1cnno1: 0.177; 0.129; -2.2
- CC(C)c1cnoc1 + O[N+](=O)[O-] (nitric acid) ⇌ CC(C)c1conc1[N+](=O)[O-] + O (water): -0.972; -0.888; 15.0
- CC(C)c1cnoc1 + O[N+](=O)[O-] (nitric acid) ⇌ CC(C)c1cnoc1[N+](=O)[O-] + O (water): -0.967; -0.892; 15.1
- CC(C)c1cnoc1 + ClCl (chlorine) ⇌ CC(C)c1cnoc1Cl + Cl (hydrogen chloride): -1.167; -1.141; 19.3
- CC(C)c1cnoc1 + ClCl (chlorine) ⇌ CC(CCl)c1cnoc1 + Cl (hydrogen chloride): -1.222; -1.203; 20.3
- CC(C)c1cnoc1 + C (methane) ⇌ CCC (propane) + Cc1cnoc1: 0.165; 0.083; -1.4
- CC(C)c1cnoc1 + ClCl (chlorine) ⇌ CC(C)(Cl)c1cnoc1 + Cl (hydrogen chloride): -1.366; -1.321; 22.3
- CC(C)c1cnoc1 + ClCl (chlorine) ⇌ CC(C)c1conc1Cl + Cl (hydrogen chloride): -1.162; -1.126; 19.0
- CC(C)c1cnoc1 + C (methane) ⇌ CC (ethane) + CCc1cnoc1: 0.177; 0.128; -2.2
- CC(C)c1cnsn1 + O[N+](=O)[O-] (nitric acid) ⇌ CC(C)c1nsnc1[N+](=O)[O-] + O (water): -1.020; -0.947; 16.0
- CC(C)c1cnsn1 + ClCl (chlorine) ⇌ CC(C)c1nsnc1Cl + Cl (hydrogen chloride): -1.233; -1.206; 20.4
- CC(C)c1cnsn1 + ClCl (chlorine) ⇌ CC(CCl)c1cnsn1 + Cl (hydrogen chloride): -1.254; -1.231; 20.8
- CC(C)c1cnsn1 + C (methane) ⇌ CC (ethane) + CCc1cnsn1: 0.169; 0.118; -2.0
- CC(C)c1cnsn1 + ClCl (chlorine) ⇌ CC(C)(Cl)c1cnsn1 + Cl (hydrogen chloride): -1.353; -1.308; 22.1
- CC(C)c1csnn1 + ClCl (chlorine) ⇌ CC(C)(Cl)c1csnn1 + Cl (hydrogen chloride): -1.365; -1.319; 22.3
- CC(C)c1csnn1 + ClCl (chlorine) ⇌ CC(CCl)c1csnn1 + Cl (hydrogen chloride): -1.241; -1.218; 20.6
- CC(C)c1csnn1 + ClCl (chlorine) ⇌ CC(C)c1nnsc1Cl + Cl (hydrogen chloride): -1.035; -1.013; 17.1
- CC(C)c1csnn1 + C (methane) ⇌ CC (ethane) + CCc1csnn1: 0.181; 0.130; -2.2
- CC(C)c1csnn1 + O[N+](=O)[O-] (nitric acid) ⇌ CC(C)c1nnsc1[N+](=O)[O-] + O (water): -0.868; -0.804; 13.6
- CC(C)c1n[nH]nc1F + ClCl (chlorine) ⇌ CC(CCl)c1n[nH]nc1F + Cl (hydrogen chloride): -1.219; -1.193; 20.2
- CC(C)c1n[nH]nc1F + ClCl (chlorine) ⇌ CC(C)(Cl)c1n[nH]nc1F + Cl (hydrogen chloride): -1.315; -1.267; 21.4